Calculated bond lengths and angles (gas phase, atoms numbered as in the SMILES, hydrogens last)

**C=CC[C@@H]1C(=O)OC[C@H]1SC**

bond,length (Å)
C1=C2,1.333
C2-C3,1.497
C3-C4,1.526
C4-C5,1.521
C5=O6,1.195
C5-O7,1.356
O7-C8,1.439
C8-C9,1.525
C9-S10,1.796
S10-C11,1.803
C9-C4,1.523

angle,value (degrees)
C1-C2-C3,123.8
C2-C3-C4,112.9
C3-C4-C5,113.2
C3-C4-C9,116.8
C5-C4-C9,102.0
C4-C5-O6,127.7
C4-C5-O7,109.7
O6-C5-O7,122.6
C5-O7-C8,109.8
O7-C8-C9,105.0
C8-C9-S10,115.4
C8-C9-C4,101.3
S10-C9-C4,111.8
C9-S10-C11,99.5

**O=C(Oc1cc(C(F)(F)F)ccn1)Oc1nn[nH]n1**

bond,length (Å)
O1=C2,1.187
C2-O3,1.340
O3-C4,1.388
C4:C5,1.388
C5:C6,1.383
C6-C7,1.504
C7-F8,1.337
C7-F9,1.333
C7-F10,1.335
C6:C11,1.391
C11:C12,1.386
C12:N13,1.338
C2-O14,1.357
O14-C15,1.354
C15:N16,1.342
N16:N17,1.310
N17:N18,1.318
N18:N19,1.322
N13:C4,1.311
N19:C15,1.319

angle,value (degrees)
O1-C2-O3,127.9
O1-C2-O14,126.2
O3-C2-O14,105.9
C2-O3-C4,115.3
O3-C4-C5,117.3
O3-C4-N13,116.8
C5-C4-N13,125.9
C4-C5-C6,116.4
C5-C6-C7,120.9
C5-C6-C11,119.7
C7-C6-C11,119.5
C6-C7-F8,111.0
C6-C7-F9,112.0
C6-C7-F10,111.2

**CC(=O)c1cc(CC[C@@H](C[P@@](C)n2cnnc2)C(F)F)ccc1S**

bond,length (Å)
C1-C2,1.507
C2=O3,1.219
C2-C4,1.495
C4:C5,1.404
C5:C6,1.387
C6-C7,1.505
C7-C8,1.533
C8-C9,1.533
C9-C10,1.532
C10-P11,1.843
P11-C12,1.827
P11-N13,1.741
N13:C14,1.373
C14:N15,1.302
N15:N16,1.388
N16:C17,1.302
C9-C18,1.512
C18-F19,1.361
C18-F20,1.360
C6:C21,1.397
C21:C22,1.382
C22:C23,1.402
C23-S24,1.755
C23:C4,1.409
C17:N13,1.372

angle,value (degrees)
C1-C2-O3,119.4
C1-C2-C4,118.5
O3-C2-C4,122.1
C2-C4-C5,118.0
C2-C4-C23,123.6
C5-C4-C23,118.4
C4-C5-C6,123.1
C5-C6-C7,121.9
C5-C6-C21,117.6
C7-C6-C21,120.6
C6-C7-C8,112.5
C7-C8-C9,114.7
C8-C9-C10,111.8
C8-C9-C18,111.1

**CC(=O)c1cc(CC[C@@H](C[P@](C)n2cnnc2)C(F)F)ccc1S**

bond,length (Å)
C1-C2,1.507
C2=O3,1.221
C2-C4,1.495
C4:C5,1.404
C5:C6,1.387
C6-C7,1.505
C7-C8,1.534
C8-C9,1.532
C9-C10,1.543
C10-P11,1.835
P11-C12,1.827
P11-N13,1.744
N13:C14,1.371
C14:N15,1.303
N15:N16,1.387
N16:C17,1.302
C9-C18,1.513
C18-F19,1.362
C18-F20,1.360
C6:C21,1.397
C21:C22,1.382
C22:C23,1.401
C23-S24,1.756
C23:C4,1.410
C17:N13,1.372

angle,value (degrees)
C1-C2-O3,118.9
C1-C2-C4,118.8
O3-C2-C4,122.4
C2-C4-C5,118.0
C2-C4-C23,124.0
C5-C4-C23,118.0
C4-C5-C6,123.3
C5-C6-C7,120.8
C5-C6-C21,117.7
C7-C6-C21,121.5
C6-C7-C8,112.5
C7-C8-C9,116.1
C8-C9-C10,111.1
C8-C9-C18,113.3

**C[S@@](=O)C(=C=O)CC(=O)O**

bond,length (Å)
C1-S2,1.795
S2=O3,1.480
S2-C4,1.779
C4=C5,1.317
C5=O6,1.158
C4-C7,1.496
C7-C8,1.511
C8=O9,1.201
C8-O10,1.346

angle,value (degrees)
C1-S2-O3,105.1
C1-S2-C4,97.9
O3-S2-C4,106.4
S2-C4-C5,114.7
S2-C4-C7,120.4
C5-C4-C7,124.5
C4-C5-O6,178.6
C4-C7-C8,114.1
C7-C8-O9,126.3
C7-C8-O10,110.5
O9-C8-O10,123.2

**C=CC[C@@H]1C(=O)NC(=O)[C@@H]1C=O**

bond,length (Å)
C1=C2,1.333
C2-C3,1.499
C3-C4,1.540
C4-C5,1.523
C5=O6,1.203
C5-N7,1.387
N7-C8,1.382
C8=O9,1.204
C8-C10,1.518
C10-C11,1.513
C11=O12,1.206
C10-C4,1.539

angle,value (degrees)
C1-C2-C3,124.3
C2-C3-C4,112.6
C3-C4-C5,108.5
C3-C4-C10,115.2
C5-C4-C10,103.3
C4-C5-O6,127.2
C4-C5-N7,107.9
O6-C5-N7,124.9
C5-N7-C8,114.3
N7-C8-O9,125.9
N7-C8-C10,106.7
O9-C8-C10,127.3
C8-C10-C11,113.1
C8-C10-C4,105.3